## Bird cut from calcium oxide, Ca18O18, calculated

Root-mean-square spreads of the atoms along three axes (Å): as cut 4.8 × 2.7 × 1.1, relaxed 3.6 × 1.9 × 1.4

Energy released: 29.9 eV, ±2%

As cut (Å):
O -7.08 -0.01 -0.02
O -4.71 -2.32 0.00
Ca -4.70 0.00 0.02
O -4.70 -0.03 2.36
O -2.38 -9.38 0.02
Ca -2.38 -7.06 0.00
O -2.33 -4.69 0.03
Ca -2.36 -2.36 -0.00
O -2.37 0.01 -0.01
Ca -2.38 -0.05 2.33
O -2.37 7.03 2.36
Ca -2.33 9.41 2.35
Ca -0.00 -9.41 -0.00
O -0.01 -9.40 2.34
O -0.03 -7.06 -0.01
Ca 0.02 -7.08 2.35
Ca 0.01 -4.70 0.01
O -0.00 -4.69 2.36
O 0.02 -2.36 -0.03
Ca -0.02 -2.38 2.34
Ca 0.01 -0.00 -0.02
O -0.01 0.01 2.35
O -0.02 2.37 0.02
Ca 0.02 2.33 2.35
Ca -0.01 4.67 -0.01
O 0.01 4.70 2.37
Ca -0.00 7.06 2.34
O 0.01 9.41 2.39
Ca 2.34 -2.34 -0.02
O 2.34 0.01 0.02
Ca 2.39 0.04 2.37
Ca 2.35 2.39 0.04
O 4.71 -2.36 -0.03
Ca 4.71 -2.34 2.36
Ca 4.67 -0.03 -0.03
O 4.72 -0.02 2.33

Relaxed (Å):
O (-2.71, 0.26, 0.70); O (-5.44, -1.25, 0.65); Ca (-4.86, 0.97, 1.19); O (-4.17, 1.32, 3.18); O (1.27, -3.88, -2.08); Ca (-0.66, -4.40, -1.48); O (-1.54, -2.66, -0.39); Ca (-3.22, -1.91, 0.85); O (-1.62, -1.77, 2.49); Ca (-2.17, 0.52, 2.98); O (-4.25, 2.98, 0.37); Ca (-5.19, 4.87, 0.52); Ca (2.51, -5.12, -0.65); O (3.03, -5.60, 1.42); O (0.18, -5.40, 0.33); Ca (1.19, -5.98, 2.26); Ca (-0.43, -3.54, 1.40); O (0.99, -3.93, 3.13); O (1.18, -1.90, 1.08); Ca (0.37, -1.78, 3.46); Ca (-0.58, -0.58, 0.53); O (0.52, 0.39, 2.88); O (0.18, 1.60, -0.01); Ca (0.43, 2.42, 2.12); Ca (-2.12, 2.32, 0.16); O (-1.63, 2.74, 2.30); Ca (-3.67, 3.46, 2.97); O (-4.75, 5.23, 2.40); Ca (2.00, -2.08, -1.11); O (3.10, -0.05, -0.57); Ca (2.47, -0.15, 1.68); Ca (2.06, 1.76, -1.03); O (3.68, -3.19, -0.32); Ca (3.06, -3.42, 1.96); Ca (4.82, -1.44, 0.13); O (4.12, -1.43, 2.12)


## Gate cut from silver, Ag60

Root-mean-square spreads of the atoms along three axes (Å): as cut 9.2 × 3.0 × 1.0, relaxed 5.8 × 2.4 × 1.6

Energy released: 18.1 eV, error not measured


## Horse cut from silver, Ag54

Root-mean-square spreads of the atoms along three axes (Å): as cut 7.4 × 3.9 × 1.8, relaxed 3.6 × 2.4 × 2.1

Energy released: 27.1 eV, error not measured

As cut (Å):
Ag (-12.15, 0.02, 4.07); Ag (-10.15, -2.04, 0.01); Ag (-10.17, -2.05, 4.02); Ag (-10.14, 0.01, 2.08); Ag (-8.11, -4.04, -4.04); Ag (-8.09, -4.07, -0.04); Ag (-8.12, -2.03, -6.11); Ag (-8.12, -2.03, -2.04); Ag (-8.14, -2.06, 2.05); Ag (-8.11, 0.01, -4.05); Ag (-8.14, 0.03, 0.00); Ag (-8.09, 2.05, -6.11); Ag (-8.15, 2.02, -2.02); Ag (-8.09, 2.05, 2.01); Ag (-6.12, -2.05, -0.01); Ag (-6.09, 0.01, 1.99); Ag (-4.05, -2.01, 2.07); Ag (-4.09, -0.01, 0.00); Ag (-2.03, -2.04, 0.02); Ag (-2.02, 0.04, 2.00); Ag (-0.03, -2.03, 1.99); Ag (-0.01, -0.03, 0.00); Ag (2.01, -2.05, -0.02); Ag (2.05, 0.01, 2.02); Ag (4.09, -2.07, 2.04); Ag (4.04, 0.01, 0.01); Ag (6.08, -4.09, -6.09); Ag (6.07, -4.03, -1.99); Ag (6.11, -4.04, 2.06); Ag (6.09, -2.06, -4.05); Ag (6.10, -2.02, -0.03); Ag (6.07, -2.04, 4.07); Ag (6.12, -0.00, -6.10); Ag (6.07, 0.02, -2.04); Ag (6.04, 0.01, 2.05); Ag (6.09, 2.04, -4.04); Ag (6.05, 2.01, 0.01); Ag (8.12, -4.06, -4.06); Ag (8.13, -4.08, -0.00); Ag (8.12, -2.03, -6.09); Ag (8.14, -2.08, -2.01); Ag (8.11, -2.02, 2.00); Ag (8.11, -2.03, 6.08); Ag (8.15, 0.02, -4.07); Ag (8.11, 0.00, 0.01); Ag (8.15, 0.02, 4.05); Ag (8.11, 0.02, 8.09); Ag (8.08, 2.05, -6.07); Ag (8.14, 2.05, -2.04); Ag (10.14, -2.03, 4.04); Ag (10.15, -2.03, 8.14); Ag (10.13, -0.02, 6.11); Ag (10.12, 0.01, 10.12); Ag (12.19, 0.00, 8.11)

Relaxed (Å):
Ag -5.50 -1.27 -1.99
Ag -2.83 -1.40 -2.21
Ag -4.10 -3.81 -2.24
Ag -4.14 0.34 -0.18
Ag 0.55 -4.85 -1.79
Ag -1.73 -3.67 -0.62
Ag 1.03 -2.86 -3.85
Ag -1.53 -3.71 -3.32
Ag -4.10 -2.48 0.17
Ag -0.14 -1.42 -1.73
Ag -3.95 1.01 -2.84
Ag -1.20 -1.22 -4.45
Ag -1.16 0.99 -2.79
Ag -2.43 2.45 -0.91
Ag -1.73 -0.97 0.44
Ag -3.74 -0.87 2.37
Ag -1.91 -3.12 2.11
Ag -2.34 1.47 1.66
Ag 1.06 -1.29 1.10
Ag -1.14 -0.57 3.16
Ag 0.52 -2.83 3.47
Ag -0.06 1.15 -0.13
Ag 0.53 -4.07 0.93
Ag 0.23 1.85 2.53
Ag 1.45 -0.26 3.84
Ag 1.64 3.31 0.50
Ag 3.11 -4.51 -2.98
Ag 3.02 -5.05 -0.13
Ag 2.93 -3.38 2.25
Ag 2.16 -2.75 -1.11
Ag 2.65 0.94 1.34
Ag 3.42 0.41 5.62
Ag 1.20 -0.01 -3.88
Ag 2.30 -0.02 -1.30
Ag 2.68 2.29 3.74
Ag 1.28 2.38 -2.21
Ag 4.29 3.21 1.71
Ag 5.00 -3.05 -1.59
Ag 5.34 -3.98 0.96
Ag 3.47 -1.61 -3.39
Ag 3.97 -1.46 0.50
Ag 4.05 -0.75 3.08
Ag 2.97 -2.39 4.93
Ag 5.19 -0.17 -1.66
Ag 5.54 0.82 0.99
Ag 5.39 1.49 3.75
Ag 5.68 -1.04 5.33
Ag 3.61 1.25 -3.45
Ag 3.88 2.26 -0.88
Ag 6.73 -1.64 0.15
Ag 5.39 -3.22 3.61
Ag 6.88 -0.80 2.81
Ag 7.86 -2.58 4.70
Ag 7.77 -3.34 2.06


## House cut from calcium oxide, Ca20O20, heated, 1.5 ps at each temperature

temperature (K): 300, 700, 1100, 1600, 2200
bonds left from before heating: 100%, 100%, 96%, 96%, 94%
pieces: 1, 1, 1, 1, 1
outcome: holds its shape, holds its shape, holds its shape, holds its shape, holds its shape


## Octopus cut from silver, Ag70

Root-mean-square spreads of the atoms along three axes (Å): as cut 5.4 × 4.8 × 2.4, relaxed 3.4 × 3.1 × 2.3

Energy released: 47.1 eV, error not measured


## Wagon cut from silicon carbide, C15H36Si13, heated, 1.5 ps at each temperature

temperature (K)	bonds left from before heating	pieces	outcome
300	100%	1	holds its shape
700	100%	1	holds its shape
1100	100%	1	holds its shape
1600	100%	1	bends but holds
2200	100%	1	holds its shape